Geometry (computed, gas phase, Å, at the energy minimum):

24
C7H13NO3
H 0.915 -0.260 -2.040
C -1.664 1.167 0.671
H -0.861 3.639 1.066
H -2.432 1.908 0.877
H 0.820 -3.543 0.611
H 1.335 1.604 -0.726
H -0.791 0.108 -1.809
H 0.775 3.439 0.431
O 0.423 -3.782 -0.235
H -0.972 -1.581 -0.079
H -1.414 0.662 1.612
C 0.571 -2.665 -1.076
C 0.132 -0.138 -1.292
H -2.082 0.439 -0.021
C -0.051 2.927 0.922
H 0.008 -2.872 -1.985
O 1.286 -1.795 1.623
C 0.044 -1.389 -0.429
C 0.537 0.982 -0.329
N -0.520 1.840 0.074
H 1.620 -2.514 -1.360
O 1.155 0.280 0.809
H 0.288 2.577 1.903
C 0.879 -1.033 0.785
SMILES: CN(C)[C@@H]1C[C@@H](CO)C(=O)O1